Calculated reaction energies (isolated molecules, 298.15 K, ±2 to 6 kJ/mol)

reaction,type,ΔH (kJ/mol),ΔG (kJ/mol),log10 K
CCCC(CN)CO + ClCl -> CCC(Cl)C(CN)CO + Cl,chlorination of a saturated carbon,-134.6,-129.4,22.7
CCCC(CN)CO + C -> CCCC + NCCCO,exchange of groups with methane,14.9,6.8,-1.2
CCCC(CN)CO -> C=C(CN)CCC + O,loss of water,37.9,-11.8,2.1
CCCC(CN)CO -> CCCC(C=O)CN + [H][H],loss of hydrogen from the alcohol,77.8,40.0,-7.0
CCCC(CN)CO + ClCl -> CCCC(Cl)(CN)CO + Cl,chlorination of a saturated carbon,-135.7,-134.5,23.6
NC1(S(=O)(=O)c2ccn(C(F)(F)NC(=O)c3nc[nH]n3)n2)CNC1 + O -> NC(F)(F)n1ccc(S(=O)(=O)C2(N)CNC2)n1 + O=C(O)c1nc[nH]n1,hydrolysis of the C(=O)-N bond,10.0,-2.6,0.5
NC1(S(=O)(=O)c2ccn(C(F)(F)NC(=O)c3nc[nH]n3)n2)CNC1 + O[N+](=O)[O-] -> NC1(S(=O)(=O)c2ccn(C(F)(F)NC(=O)c3n[nH]c([N+](=O)[O-])n3)n2)CNC1 + O,nitration of the aromatic ring with nitric acid,-74.1,-69.0,12.1
NC1(S(=O)(=O)c2ccn(C(F)(F)NC(=O)c3nc[nH]n3)n2)CNC1 + ClCl -> NC1(S(=O)(=O)c2ccn(C(F)(F)NC(=O)c3nc[nH]n3)n2)CNC1Cl + Cl,chlorination of a saturated carbon,-117.8,-113.9,20.0
NC1(S(=O)(=O)c2ccn(C(F)(F)NC(=O)c3nc[nH]n3)n2)CNC1 + O[N+](=O)[O-] -> NC1(S(=O)(=O)c2nn(C(F)(F)NC(=O)c3nc[nH]n3)cc2[N+](=O)[O-])CNC1 + O,nitration of the aromatic ring with nitric acid,-78.3,-70.8,12.4
NC1(S(=O)(=O)c2ccn(C(F)(F)NC(=O)c3nc[nH]n3)n2)CNC1 + ClCl -> NC1(S(=O)(=O)c2cc(Cl)n(C(F)(F)NC(=O)c3nc[nH]n3)n2)CNC1 + Cl,chlorination of the aromatic ring,-91.3,-88.1,15.4
NC1(S(=O)(=O)c2ccn(C(F)(F)NC(=O)c3nc[nH]n3)n2)CNC1 + ClCl -> NC1(S(=O)(=O)c2nn(C(F)(F)NC(=O)c3nc[nH]n3)cc2Cl)CNC1 + Cl,chlorination of the aromatic ring,-87.7,-85.9,15.0
C#CC1CC1OC + C -> C#C + COC1CC1C,exchange of groups with methane,32.5,32.5,-5.7
C#CC1CC1OC + ClCl -> C#CC1(Cl)CC1OC + Cl,chlorination of a saturated carbon,-107.5,-104.6,18.3
C#CC1CC1OC + [H][H] -> C#CCCCOC,opening of the three-membered ring with hydrogen,-148.2,-115.7,20.3
C#CC1CC1OC + [H][H] -> C#CCC(C)OC,opening of the three-membered ring with hydrogen,-158.2,-126.3,22.1
C#CC1CC1OC + [H][H] -> C=CC1CC1OC,hydrogenation of the C#C bond to C=C,-169.2,-131.1,23.0
C#CC1CC1OC + ClCl -> C#CC1C(Cl)C1OC + Cl,chlorination of a saturated carbon,-109.7,-107.5,18.8
NC(Br)C(=O)NCC=O + N -> NC(N)C(=O)NCC=O + Br,exchange of bromine for amino,10.0,12.8,-2.3
NC(Br)C(=O)NCC=O + C -> CC(N)Br + O=CCNC=O,exchange of groups with methane,24.0,14.3,-2.5
NC(Br)C(=O)NCC=O + ClCl -> NC(Br)C(=O)NC(Cl)C=O + Cl,chlorination of a saturated carbon,-115.5,-112.4,19.7
NC(Br)C(=O)NCC=O + [H][H] -> NC(Br)C(=O)NCCO,hydrogenation of the C=O bond,-77.1,-41.4,7.3
NC(Br)C(=O)NCC=O + C#N -> N#CC(O)CNC(=O)C(N)Br,addition of hydrogen cyanide to the carbonyl group,-58.3,-8.4,1.5
NC(Br)C(=O)NCC=O + Cl -> NC(Cl)C(=O)NCC=O + Br,exchange of bromine for chlorine,11.3,11.0,-1.9
NC(Br)C(=O)NCC=O + O -> NC(Br)C(=O)O + NCC=O,hydrolysis of the C(=O)-N bond,35.4,28.0,-4.9
NC(Br)C(=O)NCC=O + OO -> NC(Br)C(=O)NCC(=O)O + O,oxidation of the C(=O)-H group with hydrogen peroxide,-367.5,-362.0,63.4